**Geometry, computed (isolated molecules, Å, at the energy minimum)**

**C=CCC[C@H](C#N)CC=C, C9H13N**

Rotational constants (GHz): 2.742, 0.561, 0.487

23
C9H13N
H 3.2139 1.0829 -2.7821
H -4.3031 -0.3019 2.7362
C 2.5503 -0.6683 -1.8198
H -0.3909 0.8410 2.1491
C -3.2647 -0.5288 2.5446
C -1.0169 0.0929 1.6565
N -1.2850 2.4669 -0.8504
H 0.9910 -1.1765 0.3512
H 1.4042 0.5303 0.3841
H -2.8520 1.3174 1.6510
H -0.7290 -0.8848 2.0454
H -2.9010 -1.4990 2.8578
H -1.3236 -0.6243 -0.3486
C -0.6945 0.1149 0.1538
C 3.4657 0.0988 -2.4089
H 2.8372 -1.6501 -1.4563
C -1.0360 1.4236 -0.4175
C 1.1264 -0.2650 -1.5991
H 0.4620 -0.9818 -2.0911
H 0.9451 0.7085 -2.0575
H 4.4841 -0.2373 -2.5372
C 0.7771 -0.2118 -0.1141
C -2.4603 0.3523 1.9530

**C=CCC[C@H](C#N)P(C)C, C8H14NP**

Rotational constants (GHz): 1.805, 0.651, 0.618

24
C8H14NP
H -2.0989 -1.2145 2.4477
H -0.4747 2.2833 -2.1307
H 0.9627 -2.1643 -2.2940
C 1.3177 0.2900 0.1002
C -0.0384 -0.1469 -0.2094
C -0.1544 -1.5046 3.1553
H -0.1272 -1.1883 0.1108
C -1.1131 -0.7791 2.5810
N 2.3951 0.6654 0.3003
H 2.0174 -0.7320 -2.2480
C 1.0718 -1.1298 -2.6176
H 0.0666 0.9772 2.3514
C 0.2205 1.5298 -2.4974
P -0.3683 -0.1482 -2.0490
H 1.0838 -1.1208 -3.7071
H 0.8406 -1.1021 3.2968
H 1.2194 1.7359 -2.1109
C -0.9215 0.6124 2.0647
H -2.0669 0.3405 0.2480
H -0.9971 1.7349 0.2275
C -1.0772 0.6939 0.5438
H 0.2389 1.5992 -3.5848
H -1.6567 1.2793 2.5196
H -0.3402 -2.5111 3.5016

**CC#C[C@H](C#N)CC#N, C7H6N2**

Rotational constants (GHz): 1.471, 1.388, 0.741

15
C7H6N2
C -2.1739 -1.3999 -1.5028
N 1.3618 3.0238 -1.0463
N 0.9377 -1.5551 2.6927
C -0.4942 0.2307 -0.2354
H -2.1417 -2.3947 -1.0638
C 1.6762 0.2833 0.9838
H 2.1784 -0.1860 0.1402
C 0.4569 1.0843 0.4756
H -3.1919 -1.0240 -1.4297
C -1.2504 -0.5095 -0.8099
C 0.9411 2.1738 -0.3863
C 1.2673 -0.7488 1.9335
H 2.3806 0.9561 1.4702
H -0.0381 1.5438 1.3333
H -1.9097 -1.4780 -2.5551